**Vibrations (calculated, isolated molecules, harmonic)**

COCCC(=O)CC(=O)OC, C7H12O4

Vibrational wavenumbers, cm⁻¹: 22, 31, 65, 81, 109, 129, 151, 172, 205, 238, 277, 298, 361, 398, 466, 521, 587, 660, 768, 797, 842, 919, 928, 1015, 1037, 1044, 1094, 1157, 1168, 1186, 1188, 1209, 1214, 1231, 1240, 1274, 1277, 1362, 1380, 1413, 1452, 1480, 1481, 1482, 1497, 1500, 1509, 1513, 1531, 1777, 1791, 2994, 3001, 3037, 3059, 3063, 3068, 3082, 3132, 3141, 3143, 3151, 3184
Zero-point energy: 119.5 kcal/mol
Entropy at 298.15 K (vibrations below 60 cm^-1 counted as 60): 474.2 J/(mol K)
Rotational constants (GHz): 1.931, 0.527, 0.478

COCCC(=O)CC(F)F, C6H10F2O2

Vibrational wavenumbers, cm⁻¹: 14, 51, 76, 88, 100, 135, 186, 234, 267, 318, 368, 448, 474, 518, 565, 696, 764, 880, 898, 995, 1019, 1041, 1108, 1118, 1141, 1159, 1177, 1185, 1219, 1240, 1254, 1312, 1315, 1368, 1404, 1436, 1444, 1460, 1468, 1486, 1500, 1515, 1531, 1772, 2997, 3004, 3038, 3040, 3055, 3063, 3082, 3118, 3142, 3144
Zero-point energy: 100.7 kcal/mol
Entropy at 298.15 K (vibrations below 60 cm^-1 counted as 60): 447.0 J/(mol K)
Rotational constants (GHz): 4.323, 0.427, 0.422

COCCC(=O)CCC#N, C7H11NO2

Vibrational wavenumbers, cm⁻¹: 30, 58, 71, 100, 111, 131, 202, 234, 254, 290, 366, 375, 451, 524, 547, 637, 777, 840, 854, 946, 963, 1018, 1040, 1069, 1093, 1151, 1169, 1183, 1190, 1220, 1258, 1278, 1303, 1318, 1368, 1410, 1415, 1465, 1477, 1480, 1482, 1501, 1513, 1531, 1773, 2299, 2997, 3004, 3039, 3046, 3063, 3068, 3082, 3091, 3127, 3129, 3147
Zero-point energy: 109.4 kcal/mol
Entropy at 298.15 K (vibrations below 60 cm^-1 counted as 60): 448.3 J/(mol K)
Rotational constants (GHz): 2.093, 0.629, 0.537

COCCC(=O)CCN, C6H13NO2

Vibrational wavenumbers, cm⁻¹: 31, 48, 91, 106, 148, 197, 229, 262, 289, 310, 356, 442, 454, 572, 623, 777, 828, 879, 902, 939, 978, 1035, 1041, 1088, 1123, 1143, 1170, 1188, 1196, 1212, 1238, 1260, 1281, 1350, 1366, 1408, 1415, 1431, 1446, 1476, 1481, 1500, 1508, 1512, 1530, 1658, 1766, 2993, 3000, 3005, 3031, 3036, 3057, 3066, 3076, 3085, 3122, 3143, 3507, 3592
Zero-point energy: 121.5 kcal/mol
Entropy at 298.15 K (vibrations below 60 cm^-1 counted as 60): 429.4 J/(mol K)
Rotational constants (GHz): 3.278, 0.769, 0.712